Electron affinities of radicals (calculated, isolated molecules, 298.15 K, machine-learned potential, ±0.6 kcal/mol)

radical: anion; electron affinity (kcal/mol)
[CH2]C(=O)c1ccc(C(F)(F)F)nn1: [CH2-]C(=O)c1ccc(C(F)(F)F)nn1; 59.6